Geometry, calculated (gas phase, Å, at the energy minimum):

30
C14H13NO2
C 0.05 0.62 0.86
H 1.65 -2.35 -0.91
C -3.49 1.39 3.04
C 0.84 -1.76 -1.33
H -0.68 -3.18 -0.54
C 0.08 -2.37 -2.47
H 0.56 -0.68 2.48
H -0.77 1.99 -0.59
C -2.29 1.13 2.30
H 0.26 0.23 -1.81
H 2.82 1.86 0.53
C 2.14 1.56 -0.26
C 1.09 -0.28 -1.30
O 2.82 -0.34 -3.03
H -1.51 -0.24 3.76
C -1.34 0.25 2.81
H 1.51 2.42 -0.54
C -0.18 0.00 2.08
C -2.08 1.76 1.07
C -0.56 -2.27 -1.11
N -4.46 1.60 3.64
C -0.92 1.50 0.36
C 1.30 0.33 0.08
H -1.34 -1.54 -0.97
H 1.92 -0.35 0.66
H -0.26 -1.70 -3.24
C 2.35 0.13 -2.04
H -2.83 2.44 0.69
H 0.40 -3.34 -2.82
O 2.93 1.19 -1.40
SMILES: N#Cc1ccc([C@@H]2COC(=O)[C@H]2C2CC2)cc1

26
C12H10ClNO2
N 2.94 -1.59 -4.43
C 0.34 0.00 -2.71
C -1.91 -1.24 0.91
C 2.33 -1.14 -3.55
C 0.12 1.76 1.87
H 1.78 -0.11 0.88
H 3.06 -1.07 -0.99
C -0.36 -0.33 2.66
H 1.04 2.21 1.50
H -0.06 0.03 -3.71
H -1.35 0.99 -1.84
C -0.38 0.54 -1.65
C -0.71 1.08 0.78
H -2.26 -1.97 1.63
C 2.10 -0.62 -1.17
C 1.37 -0.07 -0.12
C -1.41 -0.00 1.62
O -0.24 -1.34 3.30
O 0.49 0.72 2.79
C 0.12 0.51 -0.35
H -0.47 2.51 2.40
H -2.24 0.46 2.16
Cl -3.28 -0.83 -0.15
C 1.58 -0.58 -2.47
H -1.14 -1.69 0.29
H -1.44 1.77 0.36
SMILES: N#Cc1ccc([C@@H]2COC(=O)[C@@H]2CCl)cc1

23
C11H8FNO2
H 1.61 2.04 1.40
H -0.21 0.07 -3.70
H -0.58 2.03 0.45
C -0.27 1.06 0.84
C -0.26 0.56 -1.61
C 0.92 1.30 1.78
C -0.02 -0.27 -2.69
C -0.97 1.49 3.07
C 0.49 -1.56 -2.48
H 1.45 0.38 2.02
F -1.22 -0.67 2.19
H -0.64 1.55 -1.78
C -1.34 0.66 1.84
O -1.68 1.79 3.98
H 1.13 -2.99 -1.02
H 0.69 -1.52 0.90
H -2.37 0.83 1.51
C 0.74 -2.00 -1.18
C 0.74 -2.42 -3.60
N 0.95 -3.12 -4.49
C -0.01 0.13 -0.31
O 0.33 1.83 2.99
C 0.50 -1.16 -0.10
SMILES: N#Cc1ccc([C@@H]2COC(=O)[C@@H]2F)cc1